Calculated enthalpies of isomers (isolated molecules, 298.15 K):

**C8H13NO2 (±0.9 kJ/mol)**

isomer: relative enthalpy (kJ/mol)
O=C(O)CC/N=C/C1CCC1: 0.0
O=C(O)CC/N=C\C1CCC1: 12.8

**C9H14BN (±2 kJ/mol)**

CB(C)Cc1ccc(N)cc1: 0.0
CCCBc1ccc(N)cc1: 38.2